## Calculated geometry (isolated molecules, Å, at the energy minimum)

### CC[C@@H](N)COC(F)(F)F, C5H10F3NO

Rotational constants (GHz): 3.240, 0.557, 0.530

20
CC[C@@H](N)COC(F)(F)F C5H10F3NO
C 0.42 -0.94 0.20
C 0.82 1.41 -0.47
H 1.30 -0.90 0.84
F 0.90 -3.19 1.75
H -0.50 0.75 1.09
H 1.69 1.40 0.19
H -1.84 1.21 -0.87
H -2.00 -0.36 -0.48
H 1.07 3.51 -0.91
H -0.52 2.89 -1.30
N -1.34 0.33 -0.83
H 1.15 1.06 -1.45
C -0.21 0.43 0.08
H -0.09 3.18 0.38
H 0.68 -1.32 -0.78
C -0.19 -3.07 0.97
O -0.57 -1.80 0.81
F -1.18 -3.73 1.54
F 0.11 -3.68 -0.18
C 0.29 2.83 -0.58

### F[C@@H]1CCCN1, C4H8FN

Rotational constants (GHz): 5.449, 3.633, 2.898

14
F[C@@H]1CCCN1 C4H8FN
H 0.30 1.27 -1.62
H 2.00 0.38 -0.21
C 0.52 -0.81 0.86
N -0.92 -0.70 0.61
H -1.43 -1.57 0.68
H 0.97 -1.65 0.31
C -1.07 -0.06 -0.64
H 1.24 1.22 1.14
F -0.75 -0.93 -1.72
H -0.50 1.96 -0.21
C -0.04 1.06 -0.61
C 1.06 0.52 0.32
H -2.10 0.25 -0.82
H 0.71 -0.95 1.92